Computed enthalpies of isomers (isolated molecules, 298.15 K)

**C9H15BBrNO4S (±0.3 kcal/mol)**

isomer: enthalpy above the lowest of these (kcal/mol)
- C#C[C@]1(S)C[C@H](Br)[C@](O)([C@@H](O)B(O)O)[C@@H](C)N1: 1.1
- C#C[C@]1(S)C[C@H](Br)[C@@](O)([C@H](O)B(O)O)[C@@H](C)N1: 5.5
- C#C[C@]1(S)C[C@H](Br)[C@](O)([C@H](O)B(O)O)[C@@H](C)N1: 5.1
- C#C[C@]1(S)C[C@H](Br)[C@](O)([C@H](O)B(O)O)[C@H](C)N1: 0.0

**C9H15NOS (±0.2 kcal/mol)**

- CC(=O)N[C@]12CCC[C@@H]1CCS2: 10.1
- CC(=O)N[C@]12CCC[C@H]1CCS2: 0.0

**C15H12F3NO3 (±0.3 kcal/mol)**

- O=C(O[C@H]1CC[C@@H]1OC(F)(F)F)c1cccc2cnccc12: 0.0
- O=C(O[C@H]1CC[C@H]1OC(F)(F)F)c1cccc2cnccc12: 2.7

**C8H6BrCl (±0.2 kcal/mol)**

- Clc1ccc(/C=C/Br)cc1: 0.0
- Clc1ccc(/C=C\Br)cc1: 1.1

**C11H16N2O2 (±0.7 kcal/mol)**

- N[C@H](CO)C(=O)NCCc1ccccc1: 0.0
- COCC/N=C(\Cc1ccncc1)OC: 41.2
- CC(=O)OCNc1cccc(N(C)C)c1: 12.4
- COCC(=O)Nc1cccc(N(C)C)c1: 22.6
- COC/C(=N\Cc1ccc(N)cc1)OC: 39.1

**C8H11BrO3 (±0.5 kcal/mol)**

- CC(=O)O[C@H]1C[C@H](Br)CCC1=O: 0.0
- COC(=O)[C@H]1C[C@H](Br)CCC1=O: 3.8
- COC(=O)[C@H]1CCC(=O)[C@H](Br)C1: 5.1
- CC(=O)O[C@H]1CCC(=O)[C@H](Br)C1: 0.7

**C12H18N2O2S2 (±0.3 kcal/mol)**

- CS(=O)(=O)[C@]12CSC[C@@H]1CC[C@H]2Cn1cccn1: 11.3
- CS(=O)(=O)[C@]12CSC[C@H]1CC[C@@H]2Cn1cccn1: 0.7
- CS(=O)(=O)[C@]12CSC[C@H]1CC[C@H]2Cn1cccn1: 0.0
- CS(=O)(=O)[C@]12CSC[C@@H]1CC[C@@H]2Cn1cccn1: 10.4

**C4H7F3O3S (±0.5 kcal/mol)**

- FC(F)(F)OCOCOCS: 0.0
- CS(=O)(=O)COCC(F)(F)F: 1.2